Conformers (calculated, gas phase, atoms numbered as in the SMILES, hydrogens last, from a machine-learned potential, ±0.4 kJ/mol)

CCO[C@]1(F)C[C@H](/C=N\O)N(CC)C1:

conformer,shape,energy above the lowest (kJ/mol)
1,C1-C2-O3-C4 -177°; C2-O3-C4-F5 65°; C6-C7-C8-N9 84°; C8-N9-O10-H24 179°; C7-N11-C12-C13 -174°,0.0
2,C1-C2-O3-C4 -175°; C2-O3-C4-F5 -59°; C6-C7-C8-N9 89°; C8-N9-O10-H24 178°; C7-N11-C12-C13 -172°,2.6
3,C1-C2-O3-C4 -103°; C2-O3-C4-F5 62°; C6-C7-C8-N9 84°; C8-N9-O10-H24 178°; C7-N11-C12-C13 -173°,5.3
4,C1-C2-O3-C4 -177°; C2-O3-C4-F5 65°; C6-C7-C8-N9 94°; C8-N9-O10-H24 179°; C7-N11-C12-C13 58°,6.8
5,C1-C2-O3-C4 -177°; C2-O3-C4-F5 65°; C6-C7-C8-N9 110°; C8-N9-O10-H24 179°; C7-N11-C12-C13 55°,6.9

CCO[C@]1(F)C[C@@H](/C=N/O)N(CC)C1:

conformer,shape,energy above the lowest (kJ/mol)
1,C1-C2-O3-C4 177°; C2-O3-C4-F5 57°; C6-C7-C8-N9 -121°; C8-N9-O10-H24 180°; C7-N11-C12-C13 174°,0.0
2,C1-C2-O3-C4 175°; C2-O3-C4-F5 56°; C6-C7-C8-N9 -122°; C8-N9-O10-H24 180°; C7-N11-C12-C13 -58°,6.0
3,C1-C2-O3-C4 174°; C2-O3-C4-F5 -66°; C6-C7-C8-N9 -116°; C8-N9-O10-H24 180°; C7-N11-C12-C13 64°,6.7
4,C1-C2-O3-C4 106°; C2-O3-C4-F5 -59°; C6-C7-C8-N9 -129°; C8-N9-O10-H24 -179°; C7-N11-C12-C13 -60°,10.9

CCO[C@]1(F)CC[C@H](CC(=O)[C@@H]2CC[C@@H]2SC(F)(F)F)C1:

conformer,shape,energy above the lowest (kJ/mol)
1,C1-C2-O3-C4 173°; C2-O3-C4-F5 -67°; C7-C8-C9-C10 176°; C8-C9-C10-O11 5°; C9-C10-C12-C13 -163°,0.0
2,C1-C2-O3-C4 -105°; C2-O3-C4-F5 59°; C7-C8-C9-C10 68°; C8-C9-C10-O11 11°; C9-C10-C12-C13 -167°,7.5
3,C1-C2-O3-C4 109°; C2-O3-C4-F5 -59°; C7-C8-C9-C10 174°; C8-C9-C10-O11 6°; C9-C10-C12-C13 -177°,11.8
4,C1-C2-O3-C4 -109°; C2-O3-C4-F5 60°; C7-C8-C9-C10 61°; C8-C9-C10-O11 -96°; C9-C10-C12-C13 -169°,12.6
5,C1-C2-O3-C4 173°; C2-O3-C4-F5 -64°; C7-C8-C9-C10 179°; C8-C9-C10-O11 -79°; C9-C10-C12-C13 -158°,13.5